Calculated positions (Å), relaxed molecules. Atoms in no particular order

atom	x (Å)	y (Å)	z (Å)
C1	1.051	2.687	0.303
N2	-1.035	-3.452	-1.012
O3	-1.673	-2.943	-0.095
N4	-0.136	-0.799	-0.326
H5	-0.893	-1.322	0.098
C6	0.953	1.441	-0.309
C7	-0.688	0.794	1.340
F8	0.385	4.167	1.997
H9	0.461	-3.260	-2.307
C10	0.506	-1.460	-1.289
O11	-1.229	-4.549	-1.492
C12	-0.591	2.033	1.949
S13	1.802	-1.026	-2.214
H14	1.722	3.438	-0.085
C15	0.284	2.963	1.415
C16	0.079	0.489	0.212
H17	1.545	1.216	-1.177
H18	-1.179	2.280	2.821
N19	0.001	-2.748	-1.572
H20	-1.366	0.053	1.743

Bonds of each atom but hydrogen, with their lengths:
C1: C6 1.392, H14 1.079, C15 1.379
N2: O3 1.228, O11 1.213, N19 1.372
O3: N2 1.228
N4: H5 1.013, C10 1.333, C16 1.412
C6: C1 1.392, C16 1.393, H17 1.074
C7: C12 1.384, C16 1.398, H20 1.082
F8: C15 1.341
C10: N4 1.333, S13 1.650, N19 1.412
O11: N2 1.213
C12: C7 1.384, C15 1.384, H18 1.080
S13: C10 1.650
C15: C1 1.379, F8 1.341, C12 1.384
C16: N4 1.412, C6 1.393, C7 1.398
N19: N2 1.372, H9 1.007, C10 1.412

Double bonds: N2=O11, C10=S13
Aromatic bonds: C1:C6, C1:C15, C6:C16, C7:C12, C7:C16, C12:C15

SMILES: O=[N+]([O-])NC(=S)Nc1ccc(F)cc1

Atoms in the order of the SMILES: O11, N2, O3, N19, C10, S13, N4, C16, C6, C1, C15, F8, C12, C7

atom	x (Å)	y (Å)	z (Å)
C1	-1.159	-0.216	1.038
N2	0.875	-1.195	5.922
H3	0.256	2.225	-4.642
H4	-2.082	-2.143	1.213
O5	-1.462	-1.005	-1.247
C6	2.318	1.653	-2.210
H7	-0.025	-2.048	-2.166
H8	-2.816	0.106	-0.284
H9	2.214	0.112	-0.714
C10	0.438	-0.982	4.871
H11	0.444	-1.465	-0.564
C12	0.196	0.475	2.917
H13	-1.151	-2.594	3.467
C14	-0.928	-1.669	2.955
H15	3.231	2.087	-1.820
N16	1.798	2.250	-3.281
C17	-0.077	-1.198	-1.489
C18	-1.730	0.045	-0.332
H19	-0.886	0.247	-3.669
H20	-1.349	0.997	-0.712
C21	0.668	1.728	-3.772
C22	1.750	0.544	-1.591
C23	0.580	0.005	-2.111
C24	-1.450	-1.411	1.698
H25	0.838	1.200	3.396
C26	-0.330	0.717	1.654
C27	0.030	0.620	-3.233
C28	-0.102	-0.721	3.567
H29	-0.088	1.638	1.141

Bonds of each atom but hydrogen, with their lengths:
C1: C18 1.507, C24 1.396, C26 1.392
N2: C10 1.158
O5: C17 1.419, C18 1.418
C6: H15 1.084, N16 1.332, C22 1.391
C10: N2 1.158, C28 1.435
C12: H25 1.080, C26 1.389, C28 1.393
C14: H13 1.081, C24 1.385, C28 1.398
N16: C6 1.332, C21 1.338
C17: O5 1.419, H7 1.088, H11 1.095, C23 1.505
C18: C1 1.507, O5 1.418, H8 1.089, H20 1.094
C21: H3 1.083, N16 1.338, C27 1.388
C22: C6 1.391, H9 1.082, C23 1.389
C23: C17 1.505, C22 1.389, C27 1.393
C24: C1 1.396, H4 1.082, C14 1.385
C26: C1 1.392, C12 1.389, H29 1.082
C27: H19 1.081, C21 1.388, C23 1.393
C28: C10 1.435, C12 1.393, C14 1.398

Triple bond: N2#C10
Aromatic bonds: C1:C24, C1:C26, C6:N16, C6:C22, C12:C26, C12:C28, C14:C24, C14:C28, N16:C21, C21:C27, C22:C23, C23:C27

SMILES: N#Cc1ccc(COCc2ccncc2)cc1

Atoms in the order of the SMILES: N2, C10, C28, C12, C26, C1, C18, O5, C17, C23, C22, C6, N16, C21, C27, C24, C14

atom	x (Å)	y (Å)	z (Å)
H1	-1.547	-3.154	0.733
C2	-0.450	0.200	-1.396
H3	0.648	-1.228	0.822
H4	0.090	2.457	-2.195
O5	0.102	2.519	-1.236
C6	-0.100	1.300	-0.717
F7	1.220	1.462	2.422
O8	-0.972	-2.036	-1.671
H9	-1.015	-0.891	1.201
C10	1.104	1.930	1.196
C11	-0.376	-1.515	0.577
F12	2.215	1.662	0.522
O13	0.020	1.307	0.639
H14	-0.046	-3.486	0.276
N15	-0.582	-2.907	0.910
C16	-0.629	-1.170	-0.887
H17	-0.636	0.308	-2.456
F18	0.956	3.240	1.257

Bonds of each atom but hydrogen, with their lengths:
C2: C6 1.339, C16 1.472, H17 1.082
O5: H4 0.961, C6 1.340
C6: C2 1.339, O5 1.340, O13 1.361
F7: C10 1.317
O8: C16 1.217
C10: F7 1.317, F12 1.327, O13 1.369, F18 1.320
C11: H3 1.091, H9 1.090, N15 1.446, C16 1.525
F12: C10 1.327
O13: C6 1.361, C10 1.369
N15: H1 1.012, C11 1.446, H14 1.012
C16: C2 1.472, O8 1.217, C11 1.525
F18: C10 1.320

Double bonds: C2=C6, O8=C16

C2=C6 Z: C16 and O13 on the same side

SMILES: NCC(=O)/C=C(/O)OC(F)(F)F

Atoms in the order of the SMILES: N15, C11, C16, O8, C2, C6, O5, O13, C10, F18, F7, F12

atom	x (Å)	y (Å)	z (Å)
H1	-0.083	1.979	-0.109
H2	-0.548	1.510	1.534
C3	-0.557	-0.106	0.138
O4	-2.734	0.331	1.037
H5	0.180	-2.470	-0.841
C6	1.464	1.125	1.047
C7	-2.084	0.014	0.082
O8	-0.064	-0.429	-1.148
H9	-0.337	-0.908	0.847
H10	1.636	-1.477	-0.575
C11	0.743	-1.601	-1.187
H12	1.033	-1.744	-2.222
C13	0.014	1.208	0.653
F14	2.270	0.880	0.006
F15	1.678	0.149	1.941
O16	-2.616	-0.270	-1.107
H17	-1.868	-0.463	-1.696
F18	1.871	2.270	1.600

Bonds of each atom but hydrogen, with their lengths:
C3: C7 1.533, O8 1.415, H9 1.093, C13 1.522
O4: C7 1.198
C6: C13 1.505, F14 1.339, F15 1.341, F18 1.335
C7: C3 1.533, O4 1.198, O16 1.333
O8: C3 1.415, C11 1.424
C11: H5 1.092, O8 1.424, H10 1.090, H12 1.084
C13: H1 1.088, H2 1.088, C3 1.522, C6 1.505
F14: C6 1.339
F15: C6 1.341
O16: C7 1.333, H17 0.971
F18: C6 1.335

Double bond: O4=C7

C3 [C@@H]: H9, C13, C7 clockwise seen from O8

SMILES: CO[C@@H](CC(F)(F)F)C(=O)O

Atoms in the order of the SMILES: C11, O8, C3, C13, C6, F15, F18, F14, C7, O4, O16

atom	x (Å)	y (Å)	z (Å)
H1	-2.818	0.007	-2.060
C2	0.822	0.253	-0.888
H3	1.180	0.529	1.884
H4	-0.443	-1.451	-1.030
C5	-0.158	-0.714	-0.273
C6	3.622	-0.160	-1.781
H7	2.530	1.291	0.013
H8	2.475	-0.677	1.867
H9	-0.063	-1.564	1.767
C10	-2.901	-1.080	0.993
C11	1.640	-0.270	1.301
H12	-2.360	2.113	1.577
O13	0.671	0.884	-1.912
H14	-3.485	1.361	-1.147
H15	-0.727	2.287	0.944
C16	2.094	0.289	-0.028
H17	2.892	-0.004	-2.576
H18	-1.888	1.493	-1.903
C19	-2.567	0.821	-1.379
Si20	-1.780	0.169	0.177
C21	-1.437	1.572	1.363
H22	-3.860	-0.620	1.242
H23	-2.476	-1.474	1.916
H24	-1.040	1.214	2.314
C25	0.589	-1.328	0.927
O26	3.013	-0.634	-0.592
H27	4.338	-0.919	-2.083
H28	1.090	-2.250	0.631
H29	-3.101	-1.923	0.329
H30	4.145	0.781	-1.595

Bonds of each atom but hydrogen, with their lengths:
C2: C5 1.508, O13 1.212, C16 1.536
C5: C2 1.508, H4 1.094, Si20 1.901, C25 1.541
C6: H17 1.091, O26 1.417, H27 1.086, H30 1.093
C10: Si20 1.866, H22 1.092, H23 1.090, H29 1.092
C11: H3 1.091, H8 1.088, C16 1.512, C25 1.537
O13: C2 1.212
C16: C2 1.536, H7 1.094, C11 1.512, O26 1.419
C19: H1 1.091, H14 1.090, H18 1.090, Si20 1.862
Si20: C5 1.901, C10 1.866, C19 1.862, C21 1.869
C21: H12 1.091, H15 1.091, Si20 1.869, H24 1.091
C25: C5 1.541, H9 1.089, C11 1.537, H28 1.090
O26: C6 1.417, C16 1.419

Double bond: C2=O13

C5 [C@@H]: H4, Si20, C2 clockwise seen from C25

SMILES: CO[C@@H]1CC[C@@H]([Si](C)(C)C)C1=O

Atoms in the order of the SMILES: C6, O26, C16, C11, C25, C5, Si20, C21, C10, C19, C2, O13

atom	x (Å)	y (Å)	z (Å)
H1	2.240	-2.407	1.544
C2	-1.465	-0.101	0.502
C3	0.321	-0.448	-1.050
C4	-2.235	0.472	-0.500
N5	-2.484	1.219	-2.796
H6	0.061	-1.829	1.995
H7	-3.479	1.155	-2.657
C8	2.203	0.910	1.572
N9	2.009	-1.555	1.049
C10	1.762	-0.459	1.996
H11	-2.233	0.940	-3.730
C12	-0.444	0.123	-2.059
H13	-1.875	-0.187	1.500
C14	-1.731	0.591	-1.797
C15	-0.176	-0.568	0.245
H16	-3.230	0.835	-0.278
H17	1.316	-0.814	-1.260
H18	1.909	-0.690	3.045
H19	1.985	1.073	0.520
C20	0.623	-1.166	1.345
H21	-0.040	0.209	-3.060
H22	3.275	1.028	1.723
H23	1.686	1.674	2.154

Bonds of each atom but hydrogen, with their lengths:
C2: C4 1.388, H13 1.082, C15 1.395
C3: C12 1.389, C15 1.392, H17 1.081
C4: C2 1.388, C14 1.397, H16 1.082
N5: H7 1.007, H11 1.007, C14 1.400
C8: C10 1.499, H19 1.087, H22 1.089, H23 1.091
N9: H1 1.012, C10 1.469, C20 1.470
C10: C8 1.499, N9 1.469, H18 1.084, C20 1.490
C12: C3 1.389, C14 1.394, H21 1.083
C14: C4 1.397, N5 1.400, C12 1.394
C15: C2 1.395, C3 1.392, C20 1.485
C20: H6 1.085, N9 1.470, C10 1.490, C15 1.485

Aromatic bonds: C2:C4, C2:C15, C3:C12, C3:C15, C4:C14, C12:C14

SMILES: C[C@@H]1N[C@@H]1c1ccc(N)cc1

Atoms in the order of the SMILES: C8, C10, N9, C20, C15, C2, C4, C14, N5, C12, C3